# Conformers, calculated (isolated molecules, atoms numbered as in the SMILES, hydrogens last, machine-learned potential, ±0.4 kJ/mol)

## CN(/C=C\C=O)Cc1ccc(C#N)cc1

conformer: shape | relative energy (kJ/mol)
1: C1-N2-C3-C4 179°; C3-C4-C5-O6 -15°; C1-N2-C7-C8 105°; N2-C7-C8-C9 157° | 0.0
2: C1-N2-C3-C4 -1°; C3-C4-C5-O6 179°; C1-N2-C7-C8 67°; N2-C7-C8-C9 36° | 3.6
3: C1-N2-C3-C4 -1°; C3-C4-C5-O6 178°; C1-N2-C7-C8 67°; N2-C7-C8-C9 -137° | 3.7
4: C1-N2-C3-C4 159°; C3-C4-C5-O6 -5°; C1-N2-C7-C8 53°; N2-C7-C8-C9 -123° | 4.7

## CC(=O)NN(C=O)C(=O)O

1: C1-C2-N4-N5 -22°; C2-N4-N5-C6 111°; N4-N5-C6-O7 180°; N4-N5-C8-O9 1°; N5-C8-O10-H16 0°; hydrogen bond O10-H···O7 1.69 Å | 0.0
2: C1-C2-N4-N5 166°; C2-N4-N5-C6 -76°; N4-N5-C6-O7 -8°; N4-N5-C8-O9 -174°; N5-C8-O10-H16 -179° | 3.5
3: C1-C2-N4-N5 164°; C2-N4-N5-C6 -129°; N4-N5-C6-O7 6°; N4-N5-C8-O9 151°; N5-C8-O10-H16 -22°; hydrogen bond O10-H···O3 1.64 Å | 4.6
4: C1-C2-N4-N5 -166°; C2-N4-N5-C6 73°; N4-N5-C6-O7 8°; N4-N5-C8-O9 -7°; N5-C8-O10-H16 -180° | 6.8
5: C1-C2-N4-N5 171°; C2-N4-N5-C6 92°; N4-N5-C6-O7 8°; N4-N5-C8-O9 -9°; N5-C8-O10-H16 180° | 8.2

## CC(C)C/C=C/CCl

1: C1-C2-C4-C5 -62°; C2-C4-C5-C6 119°; C5-C6-C7-Cl8 118° | 0.0
2: C1-C2-C4-C5 -174°; C2-C4-C5-C6 -118°; C5-C6-C7-Cl8 117° | 0.7
3: C1-C2-C4-C5 -174°; C2-C4-C5-C6 113°; C5-C6-C7-Cl8 117° | 2.1
4: C1-C2-C4-C5 63°; C2-C4-C5-C6 115°; C5-C6-C7-Cl8 116° | 2.9
5: C1-C2-C4-C5 63°; C2-C4-C5-C6 -114°; C5-C6-C7-Cl8 118° | 3.6

## CN(CCCO)c1cc2c(cc1B(O)O)[C@@H](CCO)CO2

1: C1-N2-C3-C4 59°; N2-C3-C4-C5 60°; C3-C4-C5-O6 61°; C4-C5-O6-H31 -97°; C1-N2-C7-C8 33°; hydrogen bond O6-H···O15 1.97 Å | 0.0
2: C1-N2-C3-C4 156°; N2-C3-C4-C5 -59°; C3-C4-C5-O6 -64°; C4-C5-O6-H31 168°; C1-N2-C7-C8 116° | 35.8
3: C1-N2-C3-C4 61°; N2-C3-C4-C5 55°; C3-C4-C5-O6 179°; C4-C5-O6-H31 -61°; C1-N2-C7-C8 120° | 37.0
4: C1-N2-C3-C4 61°; N2-C3-C4-C5 176°; C3-C4-C5-O6 -63°; C4-C5-O6-H31 -177°; C1-N2-C7-C8 -17° | 41.2
5: C1-N2-C3-C4 -164°; N2-C3-C4-C5 53°; C3-C4-C5-O6 172°; C4-C5-O6-H31 172°; C1-N2-C7-C8 -107° | 43.2